## Computed reaction enthalpies from bond strengths (gas phase, 298.15 K, bond dissociation enthalpies in kJ/mol, from a machine-learned potential, ±2 kJ/mol)

CS(=O)COC(=O)O + O (water) → OO (hydrogen peroxide) + CS(=O)COC=O; broken O-C in CS(=O)COC(=O)O 467.6, O-H in O (water) 496.4; formed O-O in OO (hydrogen peroxide) 209.5, C-H in CS(=O)COC=O 414.4; ΔH 964.0 - 623.9 = 340.1 kJ/mol